**Bond lengths and angles, computed (isolated molecules, atoms numbered as in the SMILES, hydrogens last)**

COCC(=O)/N=C\C(C)=O

bond    length (Å)
C1-O2   1.415
O2-C3   1.402
C3-C4   1.524
C4=O5   1.204
C4-N6   1.409
N6=C7   1.264
C7-C8   1.514
C8-C9   1.499
C8=O10  1.208

angle      value (degrees)
C1-O2-C3   112.6
O2-C3-C4   115.1
C3-C4-O5   122.0
C3-C4-N6   115.8
O5-C4-N6   121.7
C4-N6-C7   123.4
N6-C7-C8   123.7
C7-C8-C9   116.4
C7-C8-O10  119.6
C9-C8-O10  123.9

COCC(=O)/N=C/C=O

bond   length (Å)
C1-O2  1.418
O2-C3  1.389
C3-C4  1.516
C4=O5  1.202
C4-N6  1.423
N6=C7  1.272
C7-C8  1.489
C8=O9  1.206

angle     value (degrees)
C1-O2-C3  113.0
O2-C3-C4  113.9
C3-C4-O5  125.4
C3-C4-N6  111.9
O5-C4-N6  122.7
C4-N6-C7  116.6
N6-C7-C8  118.4
C7-C8-O9  122.0

COCC(=O)/N=C/Cc1ccccc1

bond     length (Å)
C1-O2    1.416
O2-C3    1.392
C3-C4    1.516
C4=O5    1.205
C4-N6    1.418
N6=C7    1.273
C7-C8    1.494
C8-C9    1.511
C9:C10   1.395
C10:C11  1.389
C11:C12  1.392
C12:C13  1.389
C13:C14  1.392
C14:C9   1.392

angle        value (degrees)
C1-O2-C3     112.7
O2-C3-C4     114.1
C3-C4-O5     124.6
C3-C4-N6     111.7
O5-C4-N6     123.7
C4-N6-C7     115.8
N6-C7-C8     121.8
C7-C8-C9     110.2
C8-C9-C10    119.7
C8-C9-C14    121.3
C10-C9-C14   119.0
C9-C10-C11   120.5
C10-C11-C12  120.1
C11-C12-C13  119.7

COCC(=O)/N=C\Cc1ccccc1

bond     length (Å)
C1-O2    1.417
O2-C3    1.400
C3-C4    1.526
C4=O5    1.208
C4-N6    1.394
N6=C7    1.268
C7-C8    1.502
C8-C9    1.511
C9:C10   1.393
C10:C11  1.392
C11:C12  1.390
C12:C13  1.392
C13:C14  1.390
C14:C9   1.397

angle        value (degrees)
C1-O2-C3     112.7
O2-C3-C4     115.9
C3-C4-O5     120.4
C3-C4-N6     116.2
O5-C4-N6     123.3
C4-N6-C7     122.3
N6-C7-C8     127.1
C7-C8-C9     110.9
C8-C9-C10    120.9
C8-C9-C14    119.9
C10-C9-C14   119.1
C9-C10-C11   120.6
C10-C11-C12  120.0
C11-C12-C13  119.7

COCC(=O)/N=C/P(C)C

bond    length (Å)
C1-O2   1.416
O2-C3   1.392
C3-C4   1.515
C4=O5   1.206
C4-N6   1.421
N6=C7   1.278
C7-P8   1.812
P8-C9   1.828
P8-C10  1.838

angle      value (degrees)
C1-O2-C3   112.7
O2-C3-C4   114.4
C3-C4-O5   124.7
C3-C4-N6   111.4
O5-C4-N6   123.8
C4-N6-C7   115.7
N6-C7-P8   122.6
C7-P8-C9   99.9
C7-P8-C10  98.0
C9-P8-C10  101.8

COCC(=O)/N=C\P(C)C

bond    length (Å)
C1-O2   1.416
O2-C3   1.390
C3-C4   1.520
C4=O5   1.206
C4-N6   1.408
N6=C7   1.274
C7-P8   1.843
P8-C9   1.839
P8-C10  1.835

angle      value (degrees)
C1-O2-C3   112.7
O2-C3-C4   113.9
C3-C4-O5   124.7
C3-C4-N6   112.2
O5-C4-N6   123.0
C4-N6-C7   119.5
N6-C7-P8   125.2
C7-P8-C9   98.5
C7-P8-C10  97.9
C9-P8-C10  100.1